# Acidities of C1CC(Nc2nnn[nH]2)C2NCOC2C1, computed (gas phase, 298.15 K, ±0.6 kcal/mol)

ion formed,atom,deprotonation enthalpy (kcal/mol)
C1CC(Nc2nnn[n-]2)C2NCOC2C1,N,334.5
C1CC([N-]c2nnn[nH]2)C2NCOC2C1,N,348.7